**Enthalpies of homolysis of COC(C)CC(N)=O (calculated, isolated molecules, 298.15 K, from a machine-learned potential, ±1.9 kJ/mol)**

bond,radicals formed,enthalpy of homolysis (kJ/mol)
C-C,C[CH]OC + [CH2]C(N)=O,349.9
C-O,[CH3] + CC([O])CC(N)=O,353.1
C-C,CO[CH]CC(N)=O + [CH3],361.9
C-O,C[O] + C[CH]CC(N)=O,365.5
C-C,[CH2]C(C)OC + N[C]=O,375.7
C-H,CO[C](C)CC(N)=O + [H],396.0
C-H,COC(C)[CH]C(N)=O + [H],400.7
C-H,[CH2]OC(C)CC(N)=O + [H],401.9
C-N,COC(C)C[C]=O + [NH2],418.9
C-H,[CH2]C(CC(N)=O)OC + [H],428.3
N-H,COC(C)CC([NH])=O + [H],472.3